Enthalpies of homolysis (computed, gas phase, 298.15 K, ±0.5 kcal/mol)

**CC(O)C(O)C1CCC1**

bond	radicals formed	enthalpy of homolysis (kcal/mol)
O-H	CC(O)C([O])C1CCC1 + hydrogen atom, [H]	105.4
O-H	CC([O])C(O)C1CCC1 + hydrogen atom, [H]	105.4
C-H	[CH2]C(O)C(O)C1CCC1 + hydrogen atom, [H]	101.6
C-H	CC(O)C(O)C1C[CH]C1 + hydrogen atom, [H]	100.2
C-H	CC(O)C(O)C1[CH]CC1 + hydrogen atom, [H]	99.6
C-H	CC(O)C(O)[C]1CCC1 + hydrogen atom, [H]	98.7
C-O	C[CH]C(O)C1CCC1 + hydroxyl radical, [OH]	97.1
C-O	CC(O)[CH]C1CCC1 + hydroxyl radical, [OH]	96.6
C-H	C[C](O)C(O)C1CCC1 + hydrogen atom, [H]	93.6
C-H	CC(O)[C](O)C1CCC1 + hydrogen atom, [H]	92.9
C-C	CC(O)[CH]O + [CH]1CCC1	88.5
C-C	methyl radical, [CH3] + O[CH]C(O)C1CCC1	86.6
C-C	C[CH]O + O[CH]C1CCC1	83.9

**CSC=CCN**

bond	radicals formed	enthalpy of homolysis (kcal/mol)
C-H	CSC=[C]CN + hydrogen atom, [H]	109.3
C-H	CS[C]=CCN + hydrogen atom, [H]	103.2
N-H	CSC=CC[NH] + hydrogen atom, [H]	100.0
C-C	[CH]=CSC + [CH2]N	94.0
C-H	[CH2]SC=CCN + hydrogen atom, [H]	93.9
C-S	C[S] + [CH]=CCN	85.2
C-H	CSC=C[CH]N + hydrogen atom, [H]	75.9
C-N	[CH2]C=CSC + amino radical, [NH2]	67.8
C-S	methyl radical, [CH3] + NCC=C[S]	66.6

**O=C(O)CC(O)Cl**

bond	radicals formed	enthalpy of homolysis (kcal/mol)
O-H	[O]C(=O)CC(O)Cl + hydrogen atom, [H]	112.7
C-O	O=[C]CC(O)Cl + hydroxyl radical, [OH]	111.3
O-H	[O]C(Cl)CC(=O)O + hydrogen atom, [H]	109.1
C-O	O=C(O)C[CH]Cl + hydroxyl radical, [OH]	98.2
C-H	O=C(O)C[C](O)Cl + hydrogen atom, [H]	96.0
C-H	O=C(O)[CH]C(O)Cl + hydrogen atom, [H]	95.9
C-C	O=[C]O + [CH2]C(O)Cl	94.0
C-C	[CH2]C(=O)O + O[CH]Cl	85.4
C-Cl	O=C(O)C[CH]O + chlorine atom, [Cl]	83.0

**CSc1coc(C#N)n1**

bond	radicals formed	enthalpy of homolysis (kcal/mol)
C-C	CSc1co[c]n1 + [C]#N	132.5
C-H	CSc1[c]oc(C#N)n1 + hydrogen atom, [H]	122.9
C-H	[CH2]Sc1coc(C#N)n1 + hydrogen atom, [H]	95.8
C-S	C[S] + N#Cc1n[c]co1	93.0
C-S	methyl radical, [CH3] + N#Cc1nc([S])co1	68.6